Heats of reaction (calculated, gas phase, 298.15 K, machine-learned potential, ±0.6 kcal/mol)

reaction	type	ΔH (kcal/mol)	ΔG (kcal/mol)
NC(=O)CC(=O)C(O)CO = NC(=O)CC(=O)C(=O)CO + [H][H]	loss of hydrogen from the alcohol	21.7	11.4